**Geometry and vibrations of CC(C)(C)c1cnnnc1, C7H11N3 (computed, gas phase, Å, at the energy minimum)**

21
CC(C)(C)c1cnnnc1
C 1.6110 0.4811 0.8538
C 0.3081 0.5760 0.0651
C -0.6407 1.5396 0.7861
C 0.6132 1.1119 -1.3377
C -0.3656 -0.7758 -0.0600
C 0.1215 -1.9579 0.4684
N -0.5079 -3.1329 0.3350
N -1.6451 -3.1989 -0.3243
N -2.1844 -2.1140 -0.8637
C -1.5682 -0.9408 -0.7379
H 1.4410 0.1235 1.8696
H 2.3279 -0.1812 0.3682
H 2.0630 1.4702 0.9201
H -0.8749 1.1783 1.7873
H -1.5761 1.6634 0.2417
H -0.1714 2.5194 0.8758
H 1.0903 2.0893 -1.2630
H -0.2945 1.2254 -1.9294
H 1.2861 0.4415 -1.8721
H 1.0456 -2.0072 1.0253
H -2.0790 -0.1109 -1.2083

Frequencies (harmonic, cm-1): 50, 116, 214, 227, 277, 284, 314, 322, 339, 369, 370, 456, 544, 561, 673, 760, 792, 866, 940, 951, 952, 962, 965, 986, 1050, 1056, 1060, 1091, 1183, 1204, 1248, 1255, 1323, 1389, 1399, 1404, 1414, 1435, 1489, 1491, 1495, 1511, 1515, 1527, 1562, 1616, 3033, 3034, 3038, 3112, 3113, 3114, 3118, 3119, 3120, 3183, 3208
Zero-point energy: 461.7 kJ/mol
Entropy at 298.15 K (vibrations below 60 cm^-1 counted as 60): 396.6 J/(mol K)
Rotational constants (GHz): 2.694, 0.967, 0.842